Reaction enthalpies from bond strengths, calculated (isolated molecules, 298.15 K, bond dissociation enthalpies in kcal/mol, ±0.5 kcal/mol)

COc1cc(-c2ccccc2)n[nH]1 + [H][H] (hydrogen) → COc1ccn[nH]1 + c1ccccc1 (benzene)
Broken: C-C in COc1cc(-c2ccccc2)n[nH]1 123.5, H-H in [H][H] (hydrogen) 104.1
Formed: C-H in COc1ccn[nH]1 116.5, C-H in c1ccccc1 (benzene) 112.6
ΔH = 227.6 - 229.1 = -1.5 kcal/mol

Sc1ccc(Cl)o1 + F (hydrogen fluoride) → Fc1ccc(S)o1 + Cl (hydrogen chloride)
Broken: C-Cl in Sc1ccc(Cl)o1 100.6, F-H in F (hydrogen fluoride) 136.3
Formed: C-F in Fc1ccc(S)o1 130.2, Cl-H in Cl (hydrogen chloride) 103.0
ΔH = 236.9 - 233.2 = 3.7 kcal/mol

C=COC(C=C)CO + [H][H] (hydrogen) → C=CCCO + C=CO (vinyl alcohol)
Broken: C-O in C=COC(C=C)CO 54.2, H-H in [H][H] (hydrogen) 104.1
Formed: C-H in C=CCCO 87.6, O-H in C=CO (vinyl alcohol) 85.5
ΔH = 158.3 - 173.1 = -14.8 kcal/mol